Reaction enthalpies from bond strengths, computed (isolated molecules, 298.15 K, bond dissociation enthalpies in kcal/mol, machine-learned potential, ±0.5 kcal/mol)

CCCC=CC(=O)CC + S (hydrogen sulfide) → CS (methanethiol) + CCCC=CC(C)=O
Broken: C-C in CCCC=CC(=O)CC 84.2, S-H in S (hydrogen sulfide) 90.9
Formed: C-S in CS (methanethiol) 74.4, C-H in CCCC=CC(C)=O 96.3
ΔH = 175.1 - 170.7 = 4.4 kcal/mol

CCCC=CC(=O)CN + C (methane) → CCC=CC(=O)CN + CC (ethane)
Broken: C-C in CCCC=CC(=O)CN 71.6, C-H in C (methane) 104.7
Formed: C-C in CCC=CC(=O)CN 72.6, C-H in CC (ethane) 101.0
ΔH = 176.3 - 173.6 = 2.7 kcal/mol

CCCC=CC(=O)CS + C (methane) → CCC=CC(=O)CS + CC (ethane)
Broken: C-C in CCCC=CC(=O)CS 71.7, C-H in C (methane) 104.7
Formed: C-C in CCC=CC(=O)CS 72.7, C-H in CC (ethane) 101.0
ΔH = 176.4 - 173.7 = 2.7 kcal/mol

CSCC(=O)C=CCN + Cl (hydrogen chloride) → NCl + CC=CC(=O)CSC
Broken: N-C in CSCC(=O)C=CCN 68.2, Cl-H in Cl (hydrogen chloride) 103.0
Formed: N-Cl in NCl 61.3, C-H in CC=CC(=O)CSC 84.6
ΔH = 171.2 - 145.9 = 25.3 kcal/mol

CSCC(=O)C=CCO + CCl (chloromethane) → CSC (dimethyl sulfide) + O=C(C=CCO)CCl
Broken: S-C in CSCC(=O)C=CCO 67.9, C-Cl in CCl (chloromethane) 83.6
Formed: S-C in CSC (dimethyl sulfide) 72.8, C-Cl in O=C(C=CCO)CCl 76.0
ΔH = 151.5 - 148.8 = 2.7 kcal/mol

CSCC(=O)C=CCS + F (hydrogen fluoride) → FC=CCS + CSCC=O
Broken: C-C in CSCC(=O)C=CCS 97.4, F-H in F (hydrogen fluoride) 136.3
Formed: C-F in FC=CCS 123.9, C-H in CSCC=O 90.0
ΔH = 233.7 - 213.9 = 19.8 kcal/mol

CSCC=CC(=O)CF + F (hydrogen fluoride) → O=C(F)CF + C=CCSC
Broken: C-C in CSCC=CC(=O)CF 97.8, F-H in F (hydrogen fluoride) 136.3
Formed: C-F in O=C(F)CF 120.1, C-H in C=CCSC 111.4
ΔH = 234.1 - 231.5 = 2.6 kcal/mol

CSCC=CC(=O)CN + C (methane) → CCC=CC(=O)CN + CS (methanethiol)
Broken: C-S in CSCC=CC(=O)CN 56.4, C-H in C (methane) 104.7
Formed: C-C in CCC=CC(=O)CN 72.6, S-H in CS (methanethiol) 86.1
ΔH = 161.1 - 158.7 = 2.4 kcal/mol